**Conformers of C=CCc1cccc(C(C)C)c1, computed (gas phase, atoms numbered as in the SMILES, hydrogens last, ±0.4 kJ/mol)**

conformer,shape,energy above the lowest (kJ/mol)
1,C1-C2-C3-C4 -1°; C2-C3-C4-C5 -89°; C7-C8-C9-C10 116°,0.00
2,C1-C2-C3-C4 1°; C2-C3-C4-C5 -90°; C7-C8-C9-C10 -63°,0.22
3,C1-C2-C3-C4 -121°; C2-C3-C4-C5 52°; C7-C8-C9-C10 -119°,0.79
4,C1-C2-C3-C4 -121°; C2-C3-C4-C5 64°; C7-C8-C9-C10 -66°,1.08
5,C1-C2-C3-C4 120°; C2-C3-C4-C5 -79°; C7-C8-C9-C10 117°,1.21